Electron affinities of radicals, calculated (gas phase, 298.15 K, ±0.6 kcal/mol)

| radical | anion | electron affinity (kcal/mol) |
| --- | --- | --- |
| [CH2]C(=O)NCCC(Cl)c1ccc([N+](=O)[O-])cc1 | [CH2-]C(=O)NCCC(Cl)c1ccc([N+](=O)[O-])cc1 | 49.6 |
| CC(=O)[N]CCC(Cl)c1ccc([N+](=O)[O-])cc1 | CC(=O)[N-]CCC(Cl)c1ccc([N+](=O)[O-])cc1 | 77.6 |
| [CH2]C(=O)OC(Cl)CCF | [CH2-]C(=O)OC(Cl)CCF | 55.3 |
| [CH2]C(=O)OC(Cl)CCc1ccco1 | [CH2-]C(=O)OC(Cl)CCc1ccco1 | 55.5 |
| [CH2]C(=O)OCCC(Cl)C(F)(F)F | [CH2-]C(=O)OCCC(Cl)C(F)(F)F | 50.3 |